Conformers, calculated (isolated molecules, atoms numbered as in the SMILES, hydrogens last, from a machine-learned potential, ±0.1 kcal/mol):

**CC(C)c1cc(CO)cc(C(N)=O)c1**

conformer	shape	ΔE (kcal/mol)
1	C1-C2-C4-C5 -117°; C5-C6-C7-O8 116°; C6-C7-O8-H25 -56°; C9-C10-C11-N12 18°; C10-C11-N12-H27 20°	0.00
2	C1-C2-C4-C5 62°; C5-C6-C7-O8 -116°; C6-C7-O8-H25 56°; C9-C10-C11-N12 -18°; C10-C11-N12-H27 -20°	0.03
3	C1-C2-C4-C5 -116°; C5-C6-C7-O8 -57°; C6-C7-O8-H25 -57°; C9-C10-C11-N12 -163°; C10-C11-N12-H27 22°	0.19
4	C1-C2-C4-C5 -65°; C5-C6-C7-O8 -172°; C6-C7-O8-H25 -176°; C9-C10-C11-N12 -15°; C10-C11-N12-H27 -19°	0.59
5	C1-C2-C4-C5 121°; C5-C6-C7-O8 20°; C6-C7-O8-H25 -176°; C9-C10-C11-N12 -161°; C10-C11-N12-H27 22°	0.89

**CCc1cc(C(=O)OC)cc(N(C)C)c1**

conformer	shape	ΔE (kcal/mol)
1	C1-C2-C3-C4 -87°; C4-C5-C6-O7 -178°; C5-C6-O8-C9 -179°; C10-C11-N12-C13 -161°	0.00
2	C1-C2-C3-C4 -93°; C4-C5-C6-O7 -179°; C5-C6-O8-C9 180°; C10-C11-N12-C13 -18°	0.00
3	C1-C2-C3-C4 89°; C4-C5-C6-O7 0°; C5-C6-O8-C9 -180°; C10-C11-N12-C13 17°	0.24
4	C1-C2-C3-C4 174°; C4-C5-C6-O7 -179°; C5-C6-O8-C9 -180°; C10-C11-N12-C13 -16°	0.86

**CCc1cc(C(C)=O)cc(N(C)C)c1**

conformer	shape	ΔE (kcal/mol)
1	C1-C2-C3-C4 84°; C4-C5-C6-C7 0°; C9-C10-N11-C12 16°	0.00
2	C1-C2-C3-C4 -101°; C4-C5-C6-C7 0°; C9-C10-N11-C12 161°	0.06
3	C1-C2-C3-C4 -91°; C4-C5-C6-C7 -178°; C9-C10-N11-C12 -19°	0.55

**CCc1cc(C(N)=O)cc(-c2ccccc2)c1**

conformer	shape	ΔE (kcal/mol)
1	C1-C2-C3-C4 -85°; C4-C5-C6-N7 -161°; C5-C6-N7-H24 172°; C9-C10-C11-C12 40°	0.00
2	C1-C2-C3-C4 -76°; C4-C5-C6-N7 160°; C5-C6-N7-H24 -22°; C9-C10-C11-C12 -39°	0.07
3	C1-C2-C3-C4 -91°; C4-C5-C6-N7 20°; C5-C6-N7-H24 22°; C9-C10-C11-C12 -38°	0.19
4	C1-C2-C3-C4 -92°; C4-C5-C6-N7 -160°; C5-C6-N7-H24 22°; C9-C10-C11-C12 141°	0.20
5	C1-C2-C3-C4 -22°; C4-C5-C6-N7 161°; C5-C6-N7-H24 -22°; C9-C10-C11-C12 140°	0.81

**CCc1cc(C)cc(Cc2ccccc2)c1**

conformer	shape	ΔE (kcal/mol)
1	C1-C2-C3-C4 -88°; C7-C8-C9-C10 125°; C8-C9-C10-C11 -61°	0.00
2	C1-C2-C3-C4 -92°; C7-C8-C9-C10 56°; C8-C9-C10-C11 64°	0.08
3	C1-C2-C3-C4 -88°; C7-C8-C9-C10 -58°; C8-C9-C10-C11 116°	0.10
4	C1-C2-C3-C4 -88°; C7-C8-C9-C10 -139°; C8-C9-C10-C11 -116°	0.11
5	C1-C2-C3-C4 -97°; C7-C8-C9-C10 -125°; C8-C9-C10-C11 65°	0.13

**CCc1cc(F)cc(OC)c1**

conformer	shape	ΔE (kcal/mol)
1	C1-C2-C3-C4 81°; C7-C8-O9-C10 0°	0.00
2	C1-C2-C3-C4 -88°; C7-C8-O9-C10 -1°	0.02
3	C1-C2-C3-C4 93°; C7-C8-O9-C10 179°	0.15